**Calculated enthalpies of homolysis (gas phase, 298.15 K, ±0.03 eV)**

O=C(O)c1ccc2cccc(C3CC3)c2c1:

bond,radicals formed,enthalpy of homolysis (eV)
C-H,O=C(O)c1[c]cc2cccc(C3CC3)c2c1 + [H] (hydrogen atom),4.948
C-H,O=C(O)c1[c]c2c(C3CC3)cccc2cc1 + [H] (hydrogen atom),4.920
C-H,O=C(O)c1ccc2[c]ccc(C3CC3)c2c1 + [H] (hydrogen atom),4.919
C-H,O=C(O)c1c[c]c2cccc(C3CC3)c2c1 + [H] (hydrogen atom),4.912
C-C,O=C(O)c1ccc2ccc[c]c2c1 + [CH]1CC1,4.894
C-H,O=C(O)c1ccc2cc[c]c(C3CC3)c2c1 + [H] (hydrogen atom),4.889
C-H,O=C(O)c1ccc2c[c]cc(C3CC3)c2c1 + [H] (hydrogen atom),4.883
O-H,[O]C(=O)c1ccc2cccc(C3CC3)c2c1 + [H] (hydrogen atom),4.737
C-O,O=[C]c1ccc2cccc(C3CC3)c2c1 + [OH] (hydroxyl radical),4.736
C-H,O=C(O)c1ccc2cccc(C3[CH]C3)c2c1 + [H] (hydrogen atom),4.713
C-C,O=[C]O + [c]1ccc2cccc(C3CC3)c2c1,4.655
C-H,O=C(O)c1ccc2cccc([C]3CC3)c2c1 + [H] (hydrogen atom),4.119

O=C(O)c1ccc2cccc(CO)c2c1:

bond,radicals formed,enthalpy of homolysis (eV)
C-H,O=C(O)c1[c]cc2cccc(CO)c2c1 + [H] (hydrogen atom),4.963
C-H,O=C(O)c1ccc2[c]ccc(CO)c2c1 + [H] (hydrogen atom),4.916
C-H,O=C(O)c1c[c]c2cccc(CO)c2c1 + [H] (hydrogen atom),4.914
C-H,O=C(O)c1[c]c2c(CO)cccc2cc1 + [H] (hydrogen atom),4.913
C-H,O=C(O)c1ccc2c[c]cc(CO)c2c1 + [H] (hydrogen atom),4.894
C-H,O=C(O)c1ccc2cc[c]c(CO)c2c1 + [H] (hydrogen atom),4.894
O-H,[O]C(=O)c1ccc2cccc(CO)c2c1 + [H] (hydrogen atom),4.748
C-O,O=[C]c1ccc2cccc(CO)c2c1 + [OH] (hydroxyl radical),4.740
C-C,O=[C]O + OCc1cccc2cc[c]cc12,4.640
O-H,[O]Cc1cccc2ccc(C(=O)O)cc12 + [H] (hydrogen atom),4.571
C-C,O=C(O)c1ccc2ccc[c]c2c1 + [CH2]O,4.317
C-H,O=C(O)c1ccc2cccc([CH]O)c2c1 + [H] (hydrogen atom),3.558
C-O,[CH2]c1cccc2ccc(C(=O)O)cc12 + [OH] (hydroxyl radical),3.475

O=C(O)c1ccc2cccc(Cl)c2c1:

bond,radicals formed,enthalpy of homolysis (eV)
C-H,O=C(O)c1[c]c2c(Cl)cccc2cc1 + [H] (hydrogen atom),4.972
C-H,O=C(O)c1ccc2cc[c]c(Cl)c2c1 + [H] (hydrogen atom),4.970
C-H,O=C(O)c1[c]cc2cccc(Cl)c2c1 + [H] (hydrogen atom),4.969
C-H,O=C(O)c1ccc2[c]ccc(Cl)c2c1 + [H] (hydrogen atom),4.940
C-H,O=C(O)c1c[c]c2cccc(Cl)c2c1 + [H] (hydrogen atom),4.924
C-H,O=C(O)c1ccc2c[c]cc(Cl)c2c1 + [H] (hydrogen atom),4.905
O-H,[O]C(=O)c1ccc2cccc(Cl)c2c1 + [H] (hydrogen atom),4.762
C-O,O=[C]c1ccc2cccc(Cl)c2c1 + [OH] (hydroxyl radical),4.749
C-C,O=[C]O + Clc1cccc2cc[c]cc12,4.641
C-Cl,O=C(O)c1ccc2ccc[c]c2c1 + [Cl] (chlorine atom),4.207